Calculated positions (Å), displacements from the relaxed shape (Å), forces (eV/Å, ±0.009) and work on the way back, half of force times distance (eV), distorted molecules. Atoms in the order of the SMILES, hydrogens last

## CSCC(=O)/C=C(\O)c1ccc(C#N)cc1

27
positions, displacements, forces, work
C 2.33 3.78 0.52 -0.04 0.01 -0.03 2.29 -1.52 1.50 0.08
S 0.72 3.80 1.29 0.02 -0.02 0.07 -0.49 -0.14 -1.28 0.05
C -0.19 3.62 -0.29 0.04 0.00 0.03 -2.31 2.34 -0.84 0.06
C 0.14 2.37 -1.01 0.05 0.06 -0.03 -10.46 -0.67 18.18 0.55
O 0.69 2.12 -1.88 0.00 -0.19 0.18 11.29 -0.54 -18.61 1.62
C -0.30 1.10 -0.30 0.00 0.01 0.01 1.55 -1.69 -3.10 0.02
C 0.02 -0.15 -0.90 0.05 -0.03 -0.03 -0.96 3.26 1.17 0.09
O 0.75 -0.26 -2.05 0.15 -0.02 -0.02 -1.49 -2.16 1.60 0.11
C -0.52 -1.35 -0.27 -0.12 0.06 -0.01 2.67 -1.96 -1.90 0.21
C -0.74 -1.46 1.09 0.00 0.05 0.00 -0.66 -4.01 -2.15 0.10
C -1.03 -2.71 1.64 0.06 0.02 0.00 -1.34 1.27 3.25 0.03
C -1.10 -3.86 0.92 0.01 0.01 0.08 -0.20 -2.48 -0.32 0.03
C -1.49 -5.18 1.45 -0.01 -0.04 0.04 -0.17 -5.80 1.94 -0.16
N -1.64 -6.36 1.82 0.14 -0.20 -0.05 0.67 7.18 -2.16 0.62
C -0.69 -3.82 -0.39 0.07 -0.03 0.12 0.62 2.08 -4.48 0.28
C -0.35 -2.55 -1.04 0.05 0.01 0.01 -3.20 -1.46 9.30 0.04
H 2.52 4.61 -0.15 0.00 0.04 0.02 -0.23 -0.09 -0.35 0.01
H 3.08 3.90 1.37 0.03 -0.01 -0.02 -0.95 -0.03 -0.96 0.00
H 2.63 2.75 0.09 0.05 -0.06 0.01 -0.75 1.67 0.25 0.07
H 0.07 4.46 -1.05 0.08 0.03 -0.04 -0.61 -0.79 1.54 0.07
H -1.40 3.57 -0.07 -0.12 -0.09 -0.04 3.11 0.37 -0.50 0.19
H -0.66 1.10 0.65 0.17 -0.06 0.02 -1.56 -0.07 2.60 0.10
H 0.83 0.65 -2.29 0.04 -0.04 0.04 0.54 1.21 -0.72 0.03
H -0.62 -0.68 1.67 0.09 -0.05 -0.06 0.25 3.65 2.86 0.17
H -1.37 -2.78 2.72 -0.02 0.03 0.03 0.76 0.31 -1.38 0.02
H -0.74 -4.62 -1.15 0.03 0.06 -0.03 0.08 -0.10 1.22 0.02
H -0.18 -2.47 -1.97 -0.06 0.02 0.12 1.52 0.18 -6.65 0.44

Sum of the work: 4.85 eV. Energy above the relaxed shape: 4.80 eV

## COC(=O)/C=C\O

13
positions, displacements, forces, work
C 1.20 0.50 -2.00 0.02 0.06 0.06 -1.30 -3.20 -2.81 0.19
O 0.43 -0.46 -1.27 -0.01 0.02 -0.02 -0.85 -0.57 1.11 0.01
C 0.04 -0.03 -0.03 0.00 -0.03 0.04 1.05 -1.40 -3.20 0.04
O 0.38 1.05 0.30 0.10 -0.10 0.02 0.56 3.75 1.91 0.14
C -0.71 -0.95 0.71 -0.01 0.01 -0.01 -0.87 1.99 2.52 0.00
C -1.21 -0.57 1.93 -0.04 0.03 0.00 1.71 0.60 -1.56 0.03
O -1.00 0.61 2.52 0.02 0.01 0.03 -0.15 -0.09 -0.64 0.01
H 2.07 0.73 -1.51 -0.02 -0.02 0.04 2.02 0.62 1.05 0.01
H 0.63 1.35 -2.25 0.06 0.03 0.02 -0.62 1.08 -0.10 0.00
H 1.37 -0.13 -2.95 -0.04 -0.03 0.02 0.23 1.38 1.19 0.01
H -0.76 -1.89 0.37 0.11 0.07 0.03 -0.66 -3.03 -0.93 0.16
H -1.71 -1.27 2.51 0.02 0.02 -0.04 -1.08 -1.04 1.19 0.05
H -0.48 1.14 1.87 0.03 0.00 0.02 -0.04 -0.09 0.26 0.00

Sum of the work: 0.65 eV. Energy above the relaxed shape: 0.64 eV